## Heats of reaction (calculated, isolated molecules, 298.15 K, ±0.6 kcal/mol)

{"reaction": "O=C1OCCC1CF + ClCl (chlorine) → O=C1OCCC1(Cl)CF + Cl (hydrogen chloride)", "type": "chlorination of a saturated carbon", "heat_of_reaction_kcal_per_mol": -27.7}
{"reaction": "O=C1OCCC1CF + ClCl (chlorine) → O=C1OCCC1C(F)Cl + Cl (hydrogen chloride)", "type": "chlorination of a saturated carbon", "heat_of_reaction_kcal_per_mol": -30.5}
{"reaction": "O=C1OCCC1CF + C (methane) → CC1CCOC1=O + CF (fluoromethane)", "type": "exchange of groups with methane", "heat_of_reaction_kcal_per_mol": 4.8}
{"reaction": "O=C1OCCC1CO → O=CC1CCOC1=O + [H][H] (hydrogen)", "type": "loss of hydrogen from the alcohol", "heat_of_reaction_kcal_per_mol": 20.4}
{"reaction": "O=C1OCCC1CO → C=C1CCOC1=O + O (water)", "type": "loss of water", "heat_of_reaction_kcal_per_mol": 10.2}
{"reaction": "O=C1OCCC1CO + ClCl (chlorine) → O=C1OCCC1(Cl)CO + Cl (hydrogen chloride)", "type": "chlorination of a saturated carbon", "heat_of_reaction_kcal_per_mol": -28.7}
{"reaction": "O=C1OCCC1CO + C (methane) → CC1CCOC1=O + CO (methanol)", "type": "exchange of groups with methane", "heat_of_reaction_kcal_per_mol": 7.3}
{"reaction": "O=C1OCCC1CO + ClCl (chlorine) → O=C1OCC(Cl)C1CO + Cl (hydrogen chloride)", "type": "chlorination of a saturated carbon", "heat_of_reaction_kcal_per_mol": -28.5}
{"reaction": "O=C1OCCC1O → O=C1CCOC1=O + [H][H] (hydrogen)", "type": "loss of hydrogen from the alcohol", "heat_of_reaction_kcal_per_mol": 23.6}
{"reaction": "O=C1OCCC1O + ClCl (chlorine) → O=C1OCC(Cl)C1O + Cl (hydrogen chloride)", "type": "chlorination of a saturated carbon", "heat_of_reaction_kcal_per_mol": -27.4}
{"reaction": "O=C1OCCC1O + ClCl (chlorine) → O=C1OCCC1(O)Cl + Cl (hydrogen chloride)", "type": "chlorination of a saturated carbon", "heat_of_reaction_kcal_per_mol": -32.4}
{"reaction": "O=C1OCCC1O → O=C1C=CCO1 + O (water)", "type": "loss of water", "heat_of_reaction_kcal_per_mol": 6.1}
{"reaction": "O=CC1CCOC1=O + ClCl (chlorine) → O=CC1CC(Cl)OC1=O + Cl (hydrogen chloride)", "type": "chlorination of a saturated carbon", "heat_of_reaction_kcal_per_mol": -30.9}
{"reaction": "O=CC1CCOC1=O + C (methane) → C=O (formaldehyde) + CC1CCOC1=O", "type": "exchange of groups with methane", "heat_of_reaction_kcal_per_mol": 8.5}
{"reaction": "O=CC1CCOC1=O + CN (methylamine) → CN=CC1CCOC1=O + O (water)", "type": "imine formation with methylamine", "heat_of_reaction_kcal_per_mol": -6.2}
{"reaction": "O=CC1CCOC1=O + C#N (hydrogen cyanide) → N#CC(O)C1CCOC1=O", "type": "addition of hydrogen cyanide to the carbonyl group", "heat_of_reaction_kcal_per_mol": -15.5}
{"reaction": "O=CC1CCOC1=O + NO (hydroxylamine) → O=C1OCCC1C=NO + O (water)", "type": "oxime formation", "heat_of_reaction_kcal_per_mol": -13.2}
{"reaction": "O=CC1CCOC1=O + OO (hydrogen peroxide) → O=C(O)C1CCOC1=O + O (water)", "type": "oxidation of the C(=O)-H group with hydrogen peroxide", "heat_of_reaction_kcal_per_mol": -88.2}
{"reaction": "O=CC1CCOC1=O + [H][H] (hydrogen) → O=C1OCCC1CO", "type": "hydrogenation of the C=O bond", "heat_of_reaction_kcal_per_mol": -20.4}
{"reaction": "O=CC1CCOC1=O + O (water) → O=C1OCCC1C(O)O", "type": "hydration of the carbonyl group", "heat_of_reaction_kcal_per_mol": -10.9}